## Heats of reaction, calculated (isolated molecules, 298.15 K, ±2 to 5 kJ/mol)

reaction,type,heat of reaction (kJ/mol)
COC(=N)CSC + [H][H] ⇌ COC(N)CSC,hydrogenation of the C=N bond,-54.0
NC(=O)c1cc(S)cc(C(=O)O)c1 + O[N+](=O)[O-] ⇌ NC(=O)c1cc(S)c([N+](=O)[O-])c(C(=O)O)c1 + O,nitration of the aromatic ring with nitric acid,-85.1
C=CC(N=C=O)C(=O)OC + ClCl ⇌ C=CC(N=C=O)C(=O)OCCl + Cl,chlorination of a saturated carbon,-108.6
Cc1nscc1C(C)C + ClCl ⇌ Cc1nscc1C(C)CCl + Cl,chlorination of a saturated carbon,-122.3
CC(C)C#[N+][O-] + C ⇌ C#[N+][O-] + CC(C)C,exchange of groups with methane,28.0
c1ccc(OC2CO2)cc1 + ClCl ⇌ ClC1OC1Oc1ccccc1 + Cl,chlorination of a saturated carbon,-124.8
CNc1c(C(=O)Nc2cccc(O[Si](C)(C)C)c2)cnnc1Br + O[N+](=O)[O-] ⇌ CNc1c(C(=O)Nc2ccc([N+](=O)[O-])c(O[Si](C)(C)C)c2)cnnc1Br + O,nitration of the aromatic ring with nitric acid,-108.9